Calculated effects of one substituent (gas phase, 298.15 K, ±2 kJ/mol):

Bond dissociation enthalpy

substituent: molecule | product | bond dissociation enthalpy (kJ/mol)
- acetamido: CNC(=O)OCNC(C)=O | C[NH] + CC(=O)NCO[C]=O | 430.9
- nitro: CNC(=O)OC[N+](=O)[O-] | C[NH] + O=[C]OC[N+](=O)[O-] | 445.8
- methylsulfonyl: CNC(=O)OCS(C)(=O)=O | C[NH] + CS(=O)(=O)CO[C]=O | 436.2
- formyl: CNC(=O)OCC=O | C[NH] + O=[C]OCC=O | 433.6
- trifluoromethyl: CNC(=O)OCC(F)(F)F | C[NH] + O=[C]OCC(F)(F)F | 433.9

- mercapto: CCN1CCN(S)CC1 | CCN1C[CH]N(S)CC1 + [H] | 396.8
- trifluoromethyl: CCN1CCN(C(F)(F)F)CC1 | CCN1C[CH]N(C(F)(F)F)CC1 + [H] | 403.3
- dimethylamino: CCN1CCN(N(C)C)CC1 | CCN1C[CH]N(N(C)C)CC1 + [H] | 389.8
- amino: CCN1CCN(N)CC1 | CCN1C[CH]N(N)CC1 + [H] | 392.7
- aminomethyl: CCN1CCN(CN)CC1 | CCN1C[CH]N(CN)CC1 + [H] | 387.1

Deprotonation enthalpy

substituent: molecule | product | deprotonation enthalpy (kJ/mol)
- methoxycarbonyl: COC(=O)CNCC(=O)OC | COC(=O)[CH-]NCC(=O)OC | 1534.7
- acetyl: COC(=O)CNCC(C)=O | COC(=O)CN[CH-]C(C)=O | 1504.8
- carbamoyl: COC(=O)CNCC(N)=O | COC(=O)CN[CH-]C(N)=O | 1555.7
- carboxy: COC(=O)CNCC(=O)O | COC(=O)CN[CH-]C(=O)O | 1519.1
- cyano: COC(=O)CNCC#N | COC(=O)CN[CH-]C#N | 1550.3